Calculated geometry (isolated molecules, Å, at the energy minimum):

17
C7H7NO2
H 2.9121 0.5539 3.1375
C 1.5301 0.2216 1.9308
C -0.4330 -0.6622 0.6772
H -1.6638 1.6599 -1.5531
O 1.8857 1.1139 1.2004
H -1.1862 -1.3901 -1.7973
H 0.4751 0.9009 -0.5404
H 0.2047 -1.3908 2.5362
C -0.1032 -0.0170 -3.0088
O 2.1785 -0.0708 3.0779
N 0.4743 0.2794 -3.9668
C -0.8244 -0.3728 -1.8168
H -1.2504 -1.3770 0.6688
H -2.5726 0.3398 -0.6737
C -0.3579 0.2199 -0.4928
C -1.6484 0.6721 -1.1212
C 0.3794 -0.6807 1.7421
SMILES: N#C[C@@H]1C[C@H]1/C=C\C(=O)O